**Computed electron affinities of radicals (isolated molecules, 298.15 K, ±0.5 kcal/mol)**

radical: anion, electron affinity (kcal/mol)
- C[C](C#N)Oc1ccccc1: C[C-](C#N)Oc1ccccc1, 34.8
- COC(=O)[C]1CCC1=O: COC(=O)[C-]1CCC1=O, 60.9
- COC(=O)C1C[CH]C1=O: COC(=O)C1C[CH-]C1=O, 49.5
- [C]#Cc1ccc(-c2ccccc2)cc1: [C-]#Cc1ccc(-c2ccccc2)cc1, 74.9
- CC(C[O])CCl: CC(C[O-])CCl, 51.0
- O=C(C1=C[N]C=N1)N(COc1ccccc1)c1nnc[nH]1: O=C(c1c[n-]cn1)N(COc1ccccc1)c1nnc[nH]1, 90.5
- O=C(c1c[nH]cn1)N(COc1ccccc1)C1=NN=C[N]1: O=C(c1c[nH]cn1)N(COc1ccccc1)c1nnc[n-]1, 73.0